Relaxed molecules, calculated positions (Å). Atoms in the order of the SMILES, hydrogens last

atom x y z
C1 0.136 0.410 -1.964
S2 -0.852 0.852 -0.574
O3 -2.199 1.030 -1.024
O4 -0.189 1.927 0.122
C5 -0.840 -0.570 0.500
C6 0.420 -0.742 1.339
O7 0.663 0.314 2.202
O8 1.488 -0.950 0.437
H9 1.134 0.166 -1.622
H10 0.133 1.289 -2.605
H11 -0.333 -0.428 -2.472
H12 -1.027 -1.447 -0.117
H13 -1.696 -0.406 1.152
H14 0.293 -1.621 1.973
H15 0.572 1.134 1.694
H16 2.294 -0.956 0.961

Bonds of each atom but hydrogen, with their lengths:
C1: S2 1.762, H9 1.083, H10 1.088, H11 1.086
S2: C1 1.762, O3 1.431, O4 1.442, C5 1.782
O3: S2 1.431
O4: S2 1.442
C5: S2 1.782, C6 1.524, H12 1.088, H13 1.088
C6: C5 1.524, O7 1.385, O8 1.413, H14 1.091
O7: C6 1.385, H15 0.969
O8: C6 1.413, H16 0.961

Double bonds: S2=O3, S2=O4

SMILES: CS(=O)(=O)CC(O)O


atom x y z
C1 -0.243 0.782 3.078
C2 -1.030 0.080 2.493
C3 -1.954 -0.756 1.734
C4 -1.775 -0.744 0.216
O5 -2.458 -1.482 -0.473
N6 -0.857 0.119 -0.267
C7 -0.514 0.169 -1.672
C8 0.933 -0.264 -1.904
C9 1.898 0.670 -1.241
C10 2.602 0.375 -0.148
H11 0.439 1.395 3.612
H12 -1.871 -1.796 2.047
H13 -2.983 -0.452 1.928
H14 -0.286 0.620 0.393
H15 -1.205 -0.493 -2.187
H16 -0.666 1.183 -2.048
H17 1.066 -1.276 -1.520
H18 1.116 -0.287 -2.980
H19 1.986 1.661 -1.675
H20 3.266 1.097 0.305
H21 2.538 -0.602 0.312

Bonds of each atom but hydrogen, with their lengths:
C1: C2 1.206, H11 1.061
C2: C1 1.206, C3 1.459
C3: C2 1.459, C4 1.529, H12 1.089, H13 1.090
C4: C3 1.529, O5 1.219, N6 1.349
O5: C4 1.219
N6: C4 1.349, C7 1.447, H14 1.006
C7: N6 1.447, C8 1.528, H15 1.087, H16 1.092
C8: C7 1.528, C9 1.498, H17 1.091, H18 1.092
C9: C8 1.498, C10 1.333, H19 1.085
C10: C9 1.333, H20 1.080, H21 1.082

Double bonds: C4=O5, C9=C10
Triple bond: C1#C2

SMILES: C#CCC(=O)NCCC=C


atom x y z
N1 1.485 -0.501 -1.071
C2 1.013 -0.575 0.314
C3 -0.243 0.274 0.484
N4 -0.657 0.187 1.853
O5 0.063 1.618 0.109
C6 -1.384 -0.229 -0.401
O7 -1.177 0.121 -1.756
H8 1.898 0.409 -1.230
H9 2.209 -1.187 -1.233
H10 0.768 -1.610 0.548
H11 1.759 -0.229 1.039
H12 -1.437 0.812 2.011
H13 0.092 0.491 2.462
H14 -0.276 1.726 -0.789
H15 -1.492 -1.307 -0.270
H16 -2.312 0.250 -0.090
H17 -0.310 -0.252 -1.982

Bonds of each atom but hydrogen, with their lengths:
N1: C2 1.465, H8 1.012, H9 1.010
C2: N1 1.465, C3 1.526, H10 1.089, H11 1.096
C3: C2 1.526, N4 1.433, O5 1.428, C6 1.529
N4: C3 1.433, H12 1.012, H13 1.012
O5: C3 1.428, H14 0.966
C6: C3 1.529, O7 1.415, H15 1.091, H16 1.090
O7: C6 1.415, H17 0.971

SMILES: NC[C@@](N)(O)CO